Enthalpies of homolysis (computed, isolated molecules, 298.15 K, some bonds left out, from a machine-learned potential, ±1.8 kJ/mol)

NC(=O)C=CO:

bond	radicals formed	enthalpy of homolysis (kJ/mol)
O-H	NC(=O)C=C[O] + [H]	388
C-N	[NH2] + O=[C]C=CO	429
C-C	N[C]=O + [CH]=CO	463
N-H	[NH]C(=O)C=CO + [H]	472
C-H	NC(=O)[C]=CO + [H]	484
C-O	[CH]=CC(N)=O + [OH]	500

O=[N+]([O-])C=CO:

bond	radicals formed	enthalpy of homolysis (kJ/mol)
C-N	O=[N+][O-] + [CH]=CO	331
O-H	[O]C=C[N+](=O)[O-] + [H]	402
C-H	O=[N+]([O-])C=[C]O + [H]	467
C-O	[CH]=C[N+](=O)[O-] + [OH]	497
C-H	O=[N+]([O-])[C]=CO + [H]	504

OC=CB(O)O:

bond	radicals formed	enthalpy of homolysis (kJ/mol)
O-H	[O]C=CB(O)O + [H]	362
C-H	O[C]=CB(O)O + [H]	457
C-H	OC=[C]B(O)O + [H]	468
C-O	[OH] + [CH]=CB(O)O	477
O-H	[O]B(O)C=CO + [H]	488
C-B	[CH]=CO + O[B]O	519
B-O	O[B]C=CO + [OH]	626

OC=CCc1ccccc1:

bond	radicals formed	enthalpy of homolysis (kJ/mol)
C-H	OC=C[CH]c1ccccc1 + [H]	335
O-H	[O]C=CCc1ccccc1 + [H]	343
C-C	[CH2]C=CO + [c]1ccccc1	363
C-C	[CH]=CO + [CH2]c1ccccc1	376
C-O	[OH] + [CH]=CCc1ccccc1	459
C-H	O[C]=CCc1ccccc1 + [H]	459
C-H	OC=[C]Cc1ccccc1 + [H]	462
C-H	OC=CCc1c[c]ccc1 + [H]	473
C-H	OC=CCc1[c]cccc1 + [H]	474
C-H	OC=CCc1cc[c]cc1 + [H]	474